One bond to hydrogen stretched or pressed: computed positions (Å) and forces (meV/Å, ±9); atoms in the order of the SMILES, hydrogens last

molecule                bond    relaxed length (Å)  length (Å)  force on H, away from its neighbour (meV/Å)  energy above the relaxed shape (meV)
C=C/C=C/C(=O)CN(C)C     C9–H20  1.090               1.308       -3950                                        530
COC(C)(CC#N)OC          C4–H14  1.087               1.195       -2704                                        163
O=C(C[N+](=O)[O-])SCCF  C3–H11  1.086               1.000       3818                                         153
CC(=O)OOCF              C1–H8   1.088               1.414       -4586                                        1008

# C=C/C=C/C(=O)CN(C)C

atom  x (Å)   y (Å)   z (Å)   Fx (meV/Å)  Fy (meV/Å)  Fz (meV/Å)
C1    -1.677  3.628   2.307   -4          11          18
C2    -1.040  2.481   2.041   33          -15         23
C3    -1.368  1.644   0.907   -3          -13         -23
C4    -0.731  0.498   0.615   -16         22          32
C5    -1.121  -0.312  -0.560  27          -13         -16
O6    -2.047  -0.011  -1.288  -25         2           1
C7    -0.328  -1.584  -0.804  -22         -13         -6
N8    1.096   -1.401  -0.600  -106        224         -52
C9    1.645   -0.526  -1.622  -1539       2922        212
C10   1.780   -2.682  -0.611  37          21          -35
H11   -1.415  4.236   3.160   2           -6          -8
H12   -2.478  3.977   1.670   -12         6           -9
H13   -0.239  2.144   2.690   -15         10          -14
H14   -2.173  1.965   0.254   1           -5          -1
H15   0.091   0.137   1.219   13          -3          4
H16   -0.576  -1.944  -1.813  -1          9           2
H17   -0.688  -2.326  -0.085  2           -1          0
H18   1.528   -0.944  -2.632  -133        173         -8
H19   2.705   -0.367  -1.432  -85         159         23
H20   1.046   0.636   -1.586  1829        -3499       -136
H21   2.842   -2.527  -0.433  20          -5          6
H22   1.385   -3.316  0.182   1           21          -9
H23   1.664   -3.210  -1.569  -3          -7          -5

# COC(C)(CC#N)OC

atom  x (Å)   y (Å)   z (Å)   Fx (meV/Å)  Fy (meV/Å)  Fz (meV/Å)
C1    1.761   -1.008  -1.123  18          -21         7
O2    0.763   0.000   -1.139  -31         24          -4
C3    -0.238  -0.140  -0.158  109         -83         51
C4    -0.972  -1.462  -0.233  1453        -1815       692
C5    -1.170  1.042   -0.468  3           0           1
C6    -2.213  1.207   0.539   -40         8           25
N7    -3.037  1.335   1.340   28          -6          -23
O8    0.294   -0.080  1.138   -11         12          -9
C9    0.965   1.125   1.472   3           27          11
H10   2.552   -0.661  -1.779  12          9           -9
H11   1.377   -1.957  -1.499  1           5           -5
H12   2.157   -1.153  -0.118  -3          -4          -3
H13   -1.826  -1.442  0.440   49          -73         35
H14   -0.252  -2.353  0.108   -1639       2013        -758
H15   -1.315  -1.641  -1.250  51          -67         4
H16   -0.583  1.956   -0.535  -1          -15         2
H17   -1.628  0.876   -1.440  -8          -3          -11
H18   1.674   1.411   0.695   1           -2          1
H19   1.498   0.928   2.397   -2          -3          -8
H20   0.258   1.939   1.643   5           -8          1

# O=C(C[N+](=O)[O-])SCCF

atom  x (Å)   y (Å)   z (Å)   Fx (meV/Å)  Fy (meV/Å)  Fz (meV/Å)
O1    -1.050  -0.588  0.410   20          15          -12
C2    -0.544  0.462   0.112   -56         -27         -33
C3    -0.947  1.789   0.741   -2692       -1238       -2123
N4    -2.148  1.573   1.590   -60         -5          -114
O5    -1.957  1.345   2.771   27          2           24
O6    -3.229  1.617   1.028   -4          -3          31
S7    0.748   0.659   -1.071  -4          -15         2
C8    0.959   -1.079  -1.513  16          10          -14
C9    1.794   -1.844  -0.517  15          2           16
F10   3.085   -1.343  -0.510  -15         -4          -3
H11   -0.213  2.126   1.330   2802        1287        2252
H12   -1.206  2.514   -0.024  -38         -24         -32
H13   1.439   -1.079  -2.490  -9          -4          9
H14   -0.030  -1.525  -1.594  0           4           1
H15   1.846   -2.894  -0.805  -2          -1          -1
H16   1.390   -1.761  0.489   2           -1          -5

# CC(=O)OOCF

atom  x (Å)   y (Å)   z (Å)   Fx (meV/Å)  Fy (meV/Å)  Fz (meV/Å)
C1    0.549   -1.002  1.807   224         3282        1717
C2    -0.072  -0.797  0.458   93          359         154
O3    -1.134  -1.188  0.080   -30         -73         24
O4    0.786   -0.033  -0.296  -14         -4          -31
O5    0.285   0.108   -1.640  1           -7          4
C6    -0.516  1.236   -1.679  20          -14         13
F7    0.235   2.378   -1.629  3           4           -3
H8    0.649   0.241   2.474   -331        -4025       -2173
H9    -0.081  -1.677  2.376   -20         225         167
H10   1.550   -1.411  1.705   60          257         130
H11   -1.007  1.177   -2.648  -1          -6          -4
H12   -1.220  1.255   -0.853  -6          1           4